Electron affinities of radicals, calculated (gas phase, 298.15 K, ±0.5 kcal/mol)

radical: anion, electron affinity (kcal/mol)
- [NH]CCP: [NH-]CCP, 22.9
- COC(=O)CC(=O)[CH]O: COC(=O)CC(=O)[CH-]O, 38.5
- [O]N=CC1CCSCS1: [O-]N=CC1CCSCS1, 45.5
- CSc1ccncc1[NH]: CSc1ccncc1[NH-], 47.1
- C=CN(C)C[CH]C(=O)O: C=CN(C)C[CH-]C(=O)O, 49.0
- COCC(O)C[O]: COCC(O)C[O-], 57.9
- COCC([O])CO: COCC([O-])CO, 58.8
- [C]#Cc1ccc(C)o1: [C-]#Cc1ccc(C)o1, 67.2
- COC(=O)[CH]C(=O)CO: COC(=O)[CH-]C(=O)CO, 74.6
- [C]#CCC(=N)OC: [C-]#CCC(=N)OC, 75.6
- C=CN(C)CCC([O])=O: C=CN(C)CCC(=O)[O-], 80.1